Electron affinities of radicals (calculated, isolated molecules, 298.15 K, ±0.5 kcal/mol)

radical: anion | electron affinity (kcal/mol)
[N-]=[N+]=NC(=O)CCC[CH]C=O: [N-]=[N+]=NC(=O)CCC[CH-]C=O | 50.4
[N-]=[N+]=NC(=O)[CH]CCCC=O: [N-]=[N+]=NC(=O)[CH-]CCCC=O | 56.8